**Computed enthalpies of homolysis of C=CC1CCCC(C(F)(F)F)C1 (isolated molecules, 298.15 K, ±2 kJ/mol)**

bond: radicals formed; enthalpy of homolysis (kJ/mol)
C-H: C=C[C]1CCCC(C(F)(F)F)C1 + [H]; 351.0
C-H: C=CC1C[CH]CC(C(F)(F)F)C1 + [H]; 415.0
C-H: C=CC1CCC[C](C(F)(F)F)C1 + [H]; 417.2
C-C: [CH]=C + FC(F)(F)C1C[CH]CCC1; 418.0
C-H: C=CC1CC[CH]C(C(F)(F)F)C1 + [H]; 418.7
C-H: C=CC1[CH]CCC(C(F)(F)F)C1 + [H]; 419.4
C-H: C=CC1[CH]C(C(F)(F)F)CCC1 + [H]; 419.9
C-C: C=CC1C[CH]CCC1 + F[C](F)F; 422.2
C-H: C=[C]C1CCCC(C(F)(F)F)C1 + [H]; 452.4
C-H: [CH]=CC1CCCC(C(F)(F)F)C1 + [H]; 464.8
C-F: C=CC1CCCC([C](F)F)C1 + [F]; 535.2